## Bond lengths and angles (computed, isolated molecules, atoms numbered as in the SMILES, hydrogens last)

### CN[C@@H]1CCC[C@@](NC(C)=O)(C(F)(F)F)CC[C@@]1(F)OC(F)(F)F

bond	length (Å)
C1-N2	1.456
N2-C3	1.456
C3-C4	1.537
C4-C5	1.526
C5-C6	1.524
C6-C7	1.532
C7-N8	1.457
N8-C9	1.374
C9-C10	1.511
C9=O11	1.213
C7-C12	1.540
C12-F13	1.342
C12-F14	1.341
C12-F15	1.329
C7-C16	1.547
C16-C17	1.533
C17-C18	1.522
C18-F19	1.369
C18-O20	1.438
O20-C21	1.348
C21-F22	1.324
C21-F23	1.333
C21-F24	1.330
C18-C3	1.530

angle	value (degrees)
C1-N2-C3	112.0
N2-C3-C4	109.7
N2-C3-C18	109.2
C4-C3-C18	112.2
C3-C4-C5	115.1
C4-C5-C6	117.4
C5-C6-C7	115.9
C6-C7-N8	113.1
C6-C7-C12	108.1
C6-C7-C16	114.2
N8-C7-C12	107.6
N8-C7-C16	105.8
C12-C7-C16	107.7
C7-N8-C9	127.8

### CN[C@@H]1CCC[C@](NC(C)=O)(C(F)(F)F)CC[C@@]1(F)OC(F)(F)F

bond	length (Å)
C1-N2	1.456
N2-C3	1.456
C3-C4	1.538
C4-C5	1.539
C5-C6	1.534
C6-C7	1.545
C7-N8	1.458
N8-C9	1.373
C9-C10	1.512
C9=O11	1.214
C7-C12	1.535
C12-F13	1.338
C12-F14	1.344
C12-F15	1.332
C7-C16	1.526
C16-C17	1.530
C17-C18	1.512
C18-F19	1.380
C18-O20	1.425
O20-C21	1.349
C21-F22	1.337
C21-F23	1.327
C21-F24	1.323
C18-C3	1.541

angle	value (degrees)
C1-N2-C3	112.0
N2-C3-C4	111.5
N2-C3-C18	110.9
C4-C3-C18	113.8
C3-C4-C5	118.5
C4-C5-C6	117.1
C5-C6-C7	118.2
C6-C7-N8	106.2
C6-C7-C12	109.4
C6-C7-C16	111.8
N8-C7-C12	107.1
N8-C7-C16	113.5
C12-C7-C16	108.7
C7-N8-C9	128.6

### CN[C@@H]1CCC[C@](NC(C)=O)(C(F)(F)F)CC[C@]1(F)OC(F)(F)F

bond	length (Å)
C1-N2	1.459
N2-C3	1.458
C3-C4	1.539
C4-C5	1.532
C5-C6	1.526
C6-C7	1.532
C7-N8	1.466
N8-C9	1.364
C9-C10	1.511
C9=O11	1.218
C7-C12	1.539
C12-F13	1.336
C12-F14	1.346
C12-F15	1.332
C7-C16	1.538
C16-C17	1.535
C17-C18	1.517
C18-F19	1.371
C18-O20	1.436
O20-C21	1.349
C21-F22	1.342
C21-F23	1.325
C21-F24	1.323
C18-C3	1.531

angle	value (degrees)
C1-N2-C3	111.5
N2-C3-C4	112.3
N2-C3-C18	110.3
C4-C3-C18	113.0
C3-C4-C5	118.1
C4-C5-C6	119.9
C5-C6-C7	117.3
C6-C7-N8	112.0
C6-C7-C12	107.3
C6-C7-C16	114.3
N8-C7-C12	103.2
N8-C7-C16	110.9
C12-C7-C16	108.2
C7-N8-C9	128.2

### CO[C@@]1(C[C@@]2(N(C)CC(F)(F)F)N[C@@H](N)CS2)CCOC1

bond	length (Å)
C1-O2	1.414
O2-C3	1.428
C3-C4	1.545
C4-C5	1.544
C5-N6	1.459
N6-C7	1.461
N6-C8	1.451
C8-C9	1.510
C9-F10	1.341
C9-F11	1.336
C9-F12	1.340
C5-N13	1.445
N13-C14	1.442
C14-N15	1.465
C14-C16	1.526
C16-S17	1.811
C3-C18	1.536
C18-C19	1.533
C19-O20	1.435
O20-C21	1.417
C21-C3	1.537
S17-C5	1.894

angle	value (degrees)
C1-O2-C3	115.6
O2-C3-C4	107.8
O2-C3-C18	105.9
O2-C3-C21	111.1
C4-C3-C18	117.4
C4-C3-C21	113.3
C18-C3-C21	101.1
C3-C4-C5	121.4
C4-C5-N6	111.2
C4-C5-N13	115.3
C4-C5-S17	105.9
N6-C5-N13	109.1
N6-C5-S17	112.0
N13-C5-S17	103.0

### CO[C@@]1(C[C@]2(N(C)CC(F)(F)F)N[C@H](N)CS2)CCOC1

bond	length (Å)
C1-O2	1.417
O2-C3	1.429
C3-C4	1.530
C4-C5	1.535
C5-N6	1.476
N6-C7	1.455
N6-C8	1.450
C8-C9	1.511
C9-F10	1.339
C9-F11	1.342
C9-F12	1.336
C5-N13	1.432
N13-C14	1.467
C14-N15	1.438
C14-C16	1.529
C16-S17	1.806
C3-C18	1.551
C18-C19	1.530
C19-O20	1.419
O20-C21	1.418
C21-C3	1.537
S17-C5	1.879

angle	value (degrees)
C1-O2-C3	116.7
O2-C3-C4	106.5
O2-C3-C18	111.2
O2-C3-C21	112.4
C4-C3-C18	109.5
C4-C3-C21	115.7
C18-C3-C21	101.6
C3-C4-C5	121.4
C4-C5-N6	111.1
C4-C5-N13	112.0
C4-C5-S17	112.0
N6-C5-N13	107.5
N6-C5-S17	107.4
N13-C5-S17	106.5

### C[Si](C)(C)[C@@H](CN)CCl

bond	length (Å)
C1-Si2	1.872
Si2-C3	1.867
Si2-C4	1.866
Si2-C5	1.905
C5-C6	1.527
C6-N7	1.467
C5-C8	1.514
C8-Cl9	1.805

angle	value (degrees)
C1-Si2-C3	108.9
C1-Si2-C4	109.6
C1-Si2-C5	107.2
C3-Si2-C4	110.1
C3-Si2-C5	111.7
C4-Si2-C5	109.4
Si2-C5-C6	112.7
Si2-C5-C8	109.4
C6-C5-C8	112.6
C5-C6-N7	110.7
C5-C8-Cl9	113.0